# Computed isomers (isolated molecules, 298.15 K)

## C6H13NO2Si (±0.8 kJ/mol)

isomer	relative enthalpy (kJ/mol)
CN(C)[C@@H]1COC(=O)[C@@H]1[SiH3]	0.0
CN(C)[C@@H]1COC(=O)[C@H]1[SiH3]	3.2

## C10H12N2O3 (±3 kJ/mol)

isomer	relative enthalpy (kJ/mol)
NC(=O)COC(=O)NCc1ccccc1	0.0
CC(=O)O[C@@H](N)NC(=O)c1ccccc1	5.8
NC(=O)COC(=O)Cc1ccc(N)cc1	7.2
NCc1cccc(C(=O)NCC(=O)O)c1	15.0
NC(=O)[C@@H](O)C(=O)Cc1ccc(N)cc1	28.7
COc1cccc(NC(=O)CC(N)=O)c1	32.2
Nc1ccc(CC(=O)O/N=C/CO)cc1	253.7
CN(C)c1cccc(C(=O)C[N+](=O)[O-])c1	411.7

## C7H12NO3P (±0.9 kJ/mol)

isomer	relative enthalpy (kJ/mol)
CP(C)C(=O)/C=C\[C@@H](O)C(N)=O	0.0
CP(C)C(=O)/C=C/[C@@H](O)C(N)=O	13.3

## C12H16 (±0.9 kJ/mol)

isomer	relative enthalpy (kJ/mol)
CCC/C=C/c1cccc(C)c1	0.0
CCC/C=C\c1cccc(C)c1	7.4